# Effects of one substituent, computed (gas phase, 298.15 K, ±2 kJ/mol)

## Bond dissociation enthalpy

substituent,molecule,product,bond dissociation enthalpy (kJ/mol)
carbamoyl,NC(=O)c1ccc2ccc(Cl)nc2c1,NC(=O)c1[c]c2nc(Cl)ccc2cc1 + [H],473.9
methylthio,CSc1ccc2ccc(Cl)nc2c1,CSc1[c]c2nc(Cl)ccc2cc1 + [H],480.4
aminomethyl,NCc1ccc2ccc(Cl)nc2c1,NCc1[c]c2nc(Cl)ccc2cc1 + [H],481.8
hydroxymethyl,OCc1ccc2ccc(Cl)nc2c1,OCc1[c]c2nc(Cl)ccc2cc1 + [H],482.1
vinyl,C=Cc1ccc2ccc(Cl)nc2c1,C=Cc1[c]c2nc(Cl)ccc2cc1 + [H],483.0
acetamido,CC(=O)Nc1ccc2ccc(Cl)nc2c1,CC(=O)Nc1[c]c2nc(Cl)ccc2cc1 + [H],484.2
trifluoromethyl,FC(F)(F)c1ccc2ccc(Cl)nc2c1,FC(F)(F)c1[c]c2nc(Cl)ccc2cc1 + [H],488.9
nitro,O=[N+]([O-])c1ccc2ccc(Cl)nc2c1,O=[N+]([O-])c1[c]c2nc(Cl)ccc2cc1 + [H],494.4

## Proton affinity

substituent,molecule,product,proton affinity (kJ/mol)
trifluoromethyl,O=CN(C[SiH3])CC(F)(F)F,[OH+]=CN(C[SiH3])CC(F)(F)F,861.9
cyanomethyl,N#CCCN(C=O)C[SiH3],N#CCCN(C=[OH+])C[SiH3],879.6
H,CN(C=O)C[SiH3],CN(C=[OH+])C[SiH3],894.6
4-chlorophenyl,O=CN(C[SiH3])Cc1ccc(Cl)cc1,[OH+]=CN(C[SiH3])Cc1ccc(Cl)cc1,901.3
carboxymethyl,O=CN(C[SiH3])CCC(=O)O,O=C(O)CCN(C=[OH+])C[SiH3],910.9
acetamido,CC(=O)NCN(C=O)C[SiH3],CC(=O)NCN(C=[OH+])C[SiH3],933.4

substituent,molecule,product,proton affinity (kJ/mol)
nitro,O=C1CCCN1[N+](=O)[O-],O=[N+]([O-])N1CCCC1=[OH+],843.5
acetoxy,CC(=O)ON1CCCC1=O,CC(=O)ON1CCCC1=[OH+],888.3
vinyl,C=CN1CCCC1=O,C=CN1CCCC1=[OH+],891.7
hydroxymethyl,O=C1CCCN1CO,OCN1CCCC1=[OH+],899.5
methylthio,CSN1CCCC1=O,CSN1CCCC1=[OH+],906.1
amino,NN1CCCC1=O,NN1CCCC1=[OH+],909.9
phenyl,O=C1CCCN1c1ccccc1,[OH+]=C1CCCN1c1ccccc1,914.7
tert-butyl,CC(C)(C)N1CCCC1=O,CC(C)(C)N1CCCC1=[OH+],923.6